# Geometry and vibrations, calculated (isolated molecules, Å, at the energy minimum)

## COC(=O)c1nc(N)cs1, C5H6N2O2S

Vibrational wavenumbers, cm⁻¹: 56, 109, 124, 156, 209, 258, 283, 302, 331, 383, 483, 515, 570, 631, 690, 737, 752, 776, 824, 896, 975, 1010, 1106, 1143, 1185, 1209, 1225, 1348, 1406, 1472, 1497, 1498, 1508, 1585, 1653, 1769, 3067, 3150, 3185, 3257, 3571, 3678
Zero-point energy: 3.136 eV
Entropy at 298.15 K (vibrations below 60 cm^-1 counted as 60): 408.6 J/(mol K)
Rotational constants (GHz): 2.347, 0.771, 0.583

16
COC(=O)c1nc(N)cs1
C 3.15 1.25 -0.28
O 1.78 0.92 -0.01
C 1.38 -0.22 -0.58
O 2.07 -0.93 -1.27
C -0.04 -0.53 -0.28
N -0.84 0.19 0.46
C -2.07 -0.39 0.52
N -3.04 0.21 1.31
C -2.19 -1.57 -0.17
S -0.72 -1.96 -0.93
H 3.80 0.46 0.09
H 3.30 1.37 -1.35
H 3.32 2.18 0.25
H -2.85 1.19 1.46
H -3.99 0.05 1.01
H -3.06 -2.21 -0.25

## CCOc1ncn(CO[C@@H]2[C@@H]3[C@@H](O)CC[C@@]3(C(N)=O)[C@H]2C)n1, C14H22N4O4

Vibrational wavenumbers, cm⁻¹: 22, 32, 43, 54, 64, 95, 105, 114, 129, 155, 157, 159, 180, 200, 207, 215, 237, 248, 282, 295, 317, 337, 352, 364, 424, 425, 454, 483, 521, 546, 564, 577, 584, 621, 647, 651, 698, 719, 757, 768, 777, 779, 820, 824, 862, 870, 888, 908, 915, 916, 975, 1004, 1019, 1022, 1035, 1039, 1068, 1076, 1095, 1100, 1112, 1129, 1136, 1140, 1154, 1168, 1197, 1211, 1220, 1223, 1225, 1256, 1268, 1273, 1284, 1298, 1303, 1314, 1330, 1338, 1341, 1361, 1370, 1382, 1392, 1398, 1417, 1420, 1422, 1427, 1444, 1467, 1484, 1492, 1497, 1501, 1502, 1506, 1509, 1513, 1539, 1603, 1624, 1746, 2995, 3035, 3044, 3048, 3054, 3073, 3076, 3081, 3101, 3104, 3106, 3110, 3113, 3126, 3130, 3134, 3150, 3166, 3263, 3608, 3733, 3748
Zero-point energy: 10.088 eV
Entropy at 298.15 K (vibrations below 60 cm^-1 counted as 60): 636.0 J/(mol K)
Rotational constants (GHz): 0.533, 0.174, 0.165

44
CCOc1ncn(CO[C@@H]2[C@@H]3[C@@H](O)CC[C@@]3(C(N)=O)[C@H]2C)n1
C -0.97 4.36 -3.01
C 0.43 3.97 -3.42
O 0.99 3.00 -2.52
C 0.58 1.75 -2.68
N -0.21 1.32 -3.70
C -0.32 0.03 -3.43
N 0.36 -0.29 -2.33
C 0.41 -1.56 -1.63
O -0.71 -1.79 -0.82
C -0.93 -0.79 0.15
C 0.24 -0.40 1.09
C 1.73 -0.14 1.24
O 2.09 1.20 0.99
C 1.87 -0.45 2.77
C 0.52 -1.03 3.32
C -0.12 -1.53 2.02
C 0.50 -2.88 1.66
N -0.08 -3.93 2.29
O 1.46 -3.03 0.93
C -1.58 -1.44 1.42
C -2.56 -0.57 2.16
N 0.95 0.83 -1.81
H -1.33 5.16 -3.66
H -0.97 4.73 -1.98
H -1.64 3.52 -3.09
H 0.45 3.57 -4.43
H 1.11 4.81 -3.36
H -0.87 -0.69 -4.01
H 1.33 -1.57 -1.04
H 0.42 -2.36 -2.36
H -1.47 0.05 -0.29
H -0.19 0.49 1.58
H 2.35 -0.83 0.67
H 1.92 1.34 0.05
H 2.14 0.48 3.28
H 2.67 -1.16 2.93
H 0.69 -1.80 4.08
H -0.09 -0.25 3.76
H -0.93 -3.82 2.82
H 0.25 -4.85 2.09
H -2.02 -2.41 1.18
H -3.46 -0.40 1.56
H -2.87 -1.04 3.10
H -2.14 0.41 2.41

## CCOc1ncn(CO[C@@H]2[C@@H]3[C@H](O)CC[C@@]3(C(N)=O)[C@H]2C)n1, C14H22N4O4

Vibrational wavenumbers, cm⁻¹: 23, 33, 39, 61, 75, 82, 99, 126, 145, 165, 180, 201, 202, 212, 227, 241, 250, 266, 279, 305, 322, 337, 367, 391, 422, 433, 476, 505, 538, 556, 565, 581, 601, 639, 690, 692, 727, 750, 767, 772, 779, 804, 828, 833, 855, 893, 907, 916, 917, 927, 952, 973, 1012, 1027, 1046, 1050, 1074, 1076, 1084, 1096, 1097, 1114, 1129, 1132, 1158, 1169, 1206, 1208, 1211, 1226, 1233, 1251, 1262, 1282, 1284, 1292, 1310, 1318, 1337, 1342, 1352, 1358, 1385, 1387, 1394, 1399, 1418, 1421, 1437, 1445, 1474, 1484, 1494, 1498, 1499, 1502, 1503, 1508, 1509, 1513, 1536, 1595, 1626, 1722, 2992, 3038, 3049, 3051, 3057, 3069, 3070, 3079, 3082, 3085, 3102, 3112, 3116, 3123, 3126, 3127, 3150, 3153, 3252, 3592, 3611, 3750
Zero-point energy: 10.117 eV
Entropy at 298.15 K (vibrations below 60 cm^-1 counted as 60): 624.4 J/(mol K)
Rotational constants (GHz): 0.578, 0.163, 0.154

44
CCOc1ncn(CO[C@@H]2[C@@H]3[C@H](O)CC[C@@]3(C(N)=O)[C@H]2C)n1
C -5.48 -2.25 -1.27
C -4.28 -2.27 -2.19
O -3.22 -3.07 -1.66
C -2.47 -2.49 -0.73
N -1.48 -3.20 -0.13
C -0.97 -2.30 0.70
N -1.62 -1.14 0.60
C -1.31 0.11 1.25
O -0.77 1.06 0.36
C 0.24 0.57 -0.49
C 1.55 0.07 0.17
C 2.22 -0.78 1.26
O 1.57 -0.90 2.50
C 3.59 -0.01 1.33
C 3.54 1.26 0.42
C 2.03 1.50 0.30
C 1.58 2.27 1.53
N 1.52 3.61 1.37
O 1.39 1.77 2.64
C 1.09 1.81 -0.93
C 1.72 1.72 -2.31
N -2.61 -1.23 -0.33
H -5.23 -1.77 -0.32
H -5.83 -3.26 -1.08
H -6.29 -1.68 -1.73
H -4.53 -2.74 -3.14
H -3.92 -1.26 -2.38
H -0.15 -2.44 1.38
H -0.60 -0.13 2.04
H -2.21 0.55 1.65
H -0.18 -0.06 -1.27
H 2.09 -0.28 -0.72
H 2.37 -1.80 0.91
H 1.47 0.01 2.82
H 4.42 -0.65 1.06
H 3.73 0.29 2.37
H 4.11 2.09 0.84
H 3.95 1.04 -0.57
H 1.57 4.03 0.46
H 1.22 4.16 2.15
H 0.51 2.73 -0.84
H 2.40 2.55 -2.48
H 2.29 0.80 -2.44
H 0.95 1.74 -3.08